Electron affinities of radicals (computed, gas phase, 298.15 K, ±0.6 kcal/mol)

radical,anion,electron affinity (kcal/mol)
COC(=O)c1ccc2nc([NH])[nH]c2c1,COC(=O)c1ccc2nc([NH-])[nH]c2c1,60.5
[CH2]C(=O)Nc1nc2ccc(C(=O)OC)cc2[nH]1,[CH2-]C(=O)Nc1nc2ccc(C(=O)OC)cc2[nH]1,62.7
[CH2]S(=O)(=O)c1nc2ccc(C(=O)OC)cc2[nH]1,[CH2-]S(=O)(=O)c1nc2ccc(C(=O)OC)cc2[nH]1,68.2
COC(=O)c1ccc2c(c1)[N]C(N)=N2,COC(=O)c1ccc2nc(N)[n-]c2c1,69.0
COC(=O)c1ccc2nc([S])[nH]c2c1,COC(=O)c1ccc2nc([S-])[nH]c2c1,72.6
COC(=O)c1ccc2c(c1)[N]C(SC)=N2,COC(=O)c1ccc2nc(SC)[n-]c2c1,77.0
COC(=O)c1ccc2c(c1)[N]C(C)=N2,COC(=O)c1ccc2nc(C)[n-]c2c1,78.2
COC(=O)c1ccc2nc([N]C(C)=O)[nH]c2c1,COC(=O)c1ccc2nc([N-]C(C)=O)[nH]c2c1,79.9
COC(=O)c1ccc2c(c1)[N]C(S)=N2,COC(=O)c1ccc2nc(S)[n-]c2c1,80.6
COC(=O)c1ccc2c(c1)[N]C=N2,COC(=O)c1ccc2nc[n-]c2c1,81.3
COC(=O)c1ccc2c(c1)[N]C(NC(C)=O)=N2,COC(=O)c1ccc2nc(NC(C)=O)[n-]c2c1,81.7
COC(=O)c1ccc2c(c1)[N]C(Cl)=N2,COC(=O)c1ccc2nc(Cl)[n-]c2c1,87.3
COC(=O)c1ccc2c(c1)[N]C(S(C)(=O)=O)=N2,COC(=O)c1ccc2nc(S(C)(=O)=O)[n-]c2c1,95.4